Enthalpies of isomers, computed (isolated molecules, 298.15 K, machine-learned potential, ±0.2 kcal/mol)

C11H10O3

isomer	relative enthalpy (kcal/mol)
O=C[C@H]1C[C@@H](c2ccccc2)OC1=O	0.3
O=C[C@H]1C[C@H](c2ccccc2)OC1=O	0.0

C9H10FNO

isomer	relative enthalpy (kcal/mol)
COc1ccc([C@H]2N[C@H]2F)cc1	0.5
COc1ccc([C@H]2N[C@@H]2F)cc1	0.0